Calculated bonds broken and formed (gas phase, 298.15 K, bond dissociation enthalpies in kJ/mol, ±2 kJ/mol):

NCSCO + chloromethane (CCl) -> methylamine (CN) + OCSCCl; broken N-C in NCSCO 342.7, C-Cl in chloromethane (CCl) 349.7; formed N-C in methylamine (CN) 352.4, C-Cl in OCSCCl 321.9; ΔH 692.4 - 674.3 = 18.1 kJ/mol

N#Cc1ccnc(N)n1 + ammonia (N) -> N#Cc1cc(N)nc(N)n1 + hydrogen ([H][H]); broken C-H in N#Cc1ccnc(N)n1 448.6, N-H in ammonia (N) 448.6; formed C-N in N#Cc1cc(N)nc(N)n1 456.1, H-H in hydrogen ([H][H]) 435.4; ΔH 897.2 - 891.5 = 5.7 kJ/mol